Geometry and vibrations of O=[N+]([O-])CNS(=O)(=O)c1cccc([N+](=O)[O-])c1, C7H7N3O6S, calculated (isolated molecules, Å, at the energy minimum)

Harmonic vibrations (cm^-1): 23, 34, 45, 53, 68, 119, 131, 175, 230, 241, 259, 300, 350, 356, 398, 429, 443, 474, 518, 534, 543, 578, 596, 605, 670, 687, 715, 747, 775, 826, 836, 894, 896, 939, 965, 1014, 1016, 1063, 1095, 1110, 1156, 1183, 1197, 1214, 1263, 1300, 1341, 1356, 1386, 1405, 1416, 1460, 1469, 1489, 1504, 1596, 1628, 1633, 1658, 3110, 3190, 3206, 3219, 3233, 3237, 3586
Zero-point energy: 426 kJ/mol
Entropy at 298.15 K (vibrations below 60 cm^-1 counted as 60): 521.9 J/(mol K)
Rotational constants (GHz): 0.658, 0.320, 0.277

24
O=[N+]([O-])CNS(=O)(=O)c1cccc([N+](=O)[O-])c1 C7H7N3O6S
N 2.4776 1.4997 -2.1082
N -0.2279 -2.2317 1.2400
H -1.5065 1.1770 1.3817
H -1.9279 -3.3090 0.7486
O -0.5769 -0.5150 2.9585
C -1.5899 -2.2826 0.8630
N -1.8662 -1.6450 -0.4959
O -3.0057 -1.2612 -0.6846
O 3.3969 0.7067 -1.9835
C 0.3011 2.2850 -1.2690
H 2.2861 -0.2135 -0.0817
H 0.3033 3.0136 -2.0640
H -2.2130 -1.7551 1.5764
C -0.7095 1.2452 0.6555
H 0.4331 -2.6895 0.6288
C 0.3741 0.3770 0.7403
C -0.7407 2.1997 -0.3557
H -1.5773 2.8780 -0.4300
O 1.7297 -1.2089 2.2722
S 0.3798 -0.8848 1.9711
O 2.4037 2.3632 -2.9680
O -0.9478 -1.6023 -1.2954
C 1.3685 1.4071 -1.1458
C 1.4354 0.4462 -0.1545